Geometry (computed, gas phase, Å, at the energy minimum)

**C[C@H]1C[C@H](S(=O)(=O)c2cc(S(C)(=O)=O)on2)O[C@H]2CCCCC[C@H]12, C15H23NO6S2**

Rotational constants (GHz): 0.395, 0.110, 0.093

47
C[C@H]1C[C@H](S(=O)(=O)c2cc(S(C)(=O)=O)on2)O[C@H]2CCCCC[C@H]12 C15H23NO6S2
C 2.124 -0.762 -1.508
C 2.118 0.748 -1.755
C 1.504 3.528 1.990
C 1.789 2.990 -0.521
H -0.638 0.823 1.884
C 3.471 1.137 -2.339
H 2.066 3.944 2.829
C 0.928 -1.264 -0.711
H 2.581 1.163 0.280
H 3.346 3.218 0.923
C -1.779 -1.928 -0.694
O -0.219 -2.753 -2.562
C -3.176 -2.933 0.604
H 2.525 4.713 0.535
H -6.436 -4.459 1.404
H 4.265 0.975 -1.606
O -0.839 -0.340 -2.523
S -0.479 -1.543 -1.839
H 1.881 1.430 2.415
H -0.289 1.084 -0.673
C 2.360 3.652 0.733
O -3.419 -1.611 0.646
O 0.567 -0.476 0.371
H 3.011 -1.012 -0.919
H 2.380 3.314 -1.376
C -0.027 1.579 1.391
H 0.615 4.156 1.875
H -0.705 2.396 1.134
C 0.471 0.944 0.099
H 1.332 0.989 -2.475
C 1.034 2.118 2.350
O -3.685 -5.316 1.327
H -5.705 -4.146 -0.199
H -1.732 -4.174 -0.482
S -4.182 -4.003 1.584
C 1.802 1.459 -0.433
C -5.764 -3.820 0.835
H 3.696 0.526 -3.214
H 3.505 2.178 -2.651
O -4.237 -3.470 2.905
N -2.520 -0.973 -0.191
H 0.770 3.344 -0.708
H 2.196 -1.316 -2.446
C -2.147 -3.217 -0.228
H 0.598 2.156 3.349
H -6.069 -2.780 0.915
H 1.114 -2.268 -0.325

**C[C@H]1C[C@H](S(=O)(=O)c2cc(S(C)(=O)=O)on2)O[C@H]2CCCCC[C@@H]12, C15H23NO6S2**

Rotational constants (GHz): 0.266, 0.184, 0.124

47
C[C@H]1C[C@H](S(=O)(=O)c2cc(S(C)(=O)=O)on2)O[C@H]2CCCCC[C@@H]12 C15H23NO6S2
H 3.690 1.533 0.889
O -0.401 2.248 -4.137
C -0.258 -0.599 3.885
O -0.930 0.861 1.254
O -3.807 1.560 0.474
H -2.340 -1.887 2.511
O -1.558 -1.040 -2.678
H 2.321 -1.202 3.028
O 0.844 0.092 -4.120
H -0.658 0.551 -6.472
C 2.324 0.844 -0.603
S -3.370 0.199 0.489
H -1.389 -0.800 -5.559
C 0.827 -0.871 1.555
H -1.531 -1.954 0.953
H 2.595 1.604 -1.336
H 2.111 -0.061 -1.180
C -0.214 -1.388 2.576
S -0.380 0.822 -4.199
H -2.064 2.059 -1.749
H 0.053 -2.418 2.818
H -0.394 0.467 3.712
H 1.335 1.949 0.975
N -2.303 -1.233 -1.525
H -0.194 -0.350 -0.250
C 0.182 0.185 0.626
H 4.266 -0.599 1.904
H -1.081 -0.954 4.507
H 0.660 -0.727 4.453
C -1.271 0.279 -5.615
C 3.364 -0.548 1.291
C -2.555 -0.030 -1.071
C 1.067 1.309 0.131
O -4.284 -0.876 0.712
C -2.012 0.995 -1.887
C -1.988 0.039 1.656
H 4.409 0.451 -0.284
H 2.080 0.496 2.693
C -1.583 -1.405 1.895
H -2.425 0.483 2.555
C 3.514 0.616 0.320
H 3.322 -1.486 0.728
C 2.150 -0.487 2.219
H -2.228 0.790 -5.648
H 1.050 -1.723 0.902
H 0.452 1.919 -0.533
C -1.401 0.286 -2.863